Calculated positions (nm), relaxed molecules. Atoms in no particular order

atom x y z
O1 0.0997 -0.0175 0.0471
F2 -0.3298 -0.0061 0.2418
C3 -0.2795 0.0793 0.1551
H4 0.2667 0.0195 -0.0703
C5 0.1662 -0.1598 -0.1348
F6 -0.2647 0.1976 0.2149
H7 0.1155 -0.2456 -0.0918
H8 0.2761 -0.1153 0.0444
C9 0.2117 -0.0642 -0.0266
F10 -0.3678 0.0969 0.0563
H11 0.0797 0.1396 -0.0897
H12 0.1005 -0.1109 -0.2062
Cl13 0.3082 -0.2191 -0.2243
C14 -0.0971 0.1075 0.0169
H15 -0.1520 0.1880 -0.0288
C16 0.0291 0.0802 -0.0147
O17 -0.1628 0.0296 0.1107

Bonds of each atom but hydrogen, with their lengths:
O1: C9 0.1420, C16 0.1355
F2: C3 0.1317
C3: F2 0.1317, F6 0.1334, F10 0.1337, O17 0.1344
C5: H7 0.1085, C9 0.1514, H12 0.1087, Cl13 0.1780
F6: C3 0.1334
C9: O1 0.1420, H4 0.1093, C5 0.1514, H8 0.1086
F10: C3 0.1337
Cl13: C5 0.1780
C14: H15 0.1076, C16 0.1329, O17 0.1385
C16: O1 0.1355, H11 0.1082, C14 0.1329
O17: C3 0.1344, C14 0.1385

Double bond: C14=C16

SMILES: FC(F)(F)O/C=C\OCCCl

Atoms in the order of the SMILES: F10, C3, F6, F2, O17, C14, C16, O1, C9, C5, Cl13

atom x y z
C1 -0.0774 0.0434 -0.3145
H2 -0.0338 0.3920 -0.4299
H3 0.0360 -0.0321 0.0672
H4 -0.2068 -0.1616 -0.2019
H5 0.0278 -0.2498 0.4935
H6 0.2926 0.0786 0.4008
H7 0.2244 -0.0925 0.6025
H8 -0.1310 0.3335 -0.2916
O9 0.1172 0.2092 -0.2723
C10 -0.0913 0.3089 -0.3897
C11 0.0816 -0.1694 0.4463
C12 0.0638 -0.1259 0.3181
O13 0.1487 -0.0224 0.2923
C14 0.2204 -0.0008 0.4056
C15 -0.0603 -0.0032 -0.1900
O16 0.0663 0.1396 -0.5058
C17 -0.0242 -0.1695 0.2134
C18 0.1838 -0.0876 0.5032
S19 0.0222 0.1745 -0.3740
H20 -0.0893 -0.2523 0.2387
C21 -0.1205 -0.1636 -0.0107
H22 -0.1828 -0.2477 0.0178
H23 0.0143 0.0458 -0.1286
H24 -0.1471 0.0015 -0.3859
C25 -0.0299 -0.1148 0.0902
C26 -0.1347 -0.1147 -0.1361
H27 -0.1704 0.2810 -0.4588

Bonds of each atom but hydrogen, with their lengths:
C1: C15 0.1340, S19 0.1751, H24 0.1082
O9: S19 0.1434
C10: H2 0.1088, H8 0.1087, S19 0.1766, H27 0.1087
C11: H5 0.1076, C12 0.1365, C18 0.1427
C12: C11 0.1365, O13 0.1363, C17 0.1436
O13: C12 0.1363, C14 0.1358
C14: H6 0.1074, O13 0.1358, C18 0.1356
C15: C1 0.1340, H23 0.1083, C26 0.1445
O16: S19 0.1433
C17: C12 0.1436, H20 0.1083, C25 0.1349
C18: H7 0.1074, C11 0.1427, C14 0.1356
S19: C1 0.1751, O9 0.1434, C10 0.1766, O16 0.1433
C21: H22 0.1085, C25 0.1441, C26 0.1353
C25: H3 0.1082, C17 0.1349, C21 0.1441
C26: H4 0.1083, C15 0.1445, C21 0.1353

Double bonds: C1=C15, O9=S19, O16=S19, C17=C25, C21=C26
Aromatic bonds: C11:C12, C11:C18, C12:O13, O13:C14, C14:C18

SMILES: CS(=O)(=O)/C=C/C=C\C=C\c1ccco1

Atoms in the order of the SMILES: C10, S19, O9, O16, C1, C15, C26, C21, C25, C17, C12, C11, C18, C14, O13